**Computed bond strengths (gas phase, 298.15 K, some bonds left out, ±0.5 kcal/mol)**

C=CC(O)CO

bond: radicals formed, bond dissociation enthalpy (kcal/mol)
C-C: C=C[CH]O + [CH2]O, 69.8
C-H: C=C[C](O)CO + [H], 79.9
C-O: C=C[CH]CO + [OH], 84.0
C-H: C=CC(O)[CH]O + [H], 95.4
C-C: [CH]=C + O[CH]CO, 96.7
C-O: [CH2]C(O)C=C + [OH], 96.7
O-H: C=CC(O)C[O] + [H], 106.0
O-H: C=CC([O])CO + [H], 106.7
C-H: C=[C]C(O)CO + [H], 108.8
C-H: [CH]=CC(O)CO + [H], 111.1

CN(C)C(C=O)c1ccccc1

C-N: C[N]C + O=C[CH]c1ccccc1, 61.9
C-C: CN(C)[CH]c1ccccc1 + [CH]=O, 66.9
C-H: CN(C)[C](C=O)c1ccccc1 + [H], 74.3
C-C: CN(C)[CH]C=O + [c]1ccccc1, 78.7
C-N: [CH3] + C[N]C(C=O)c1ccccc1, 79.6
C-H: CN(C)C([C]=O)c1ccccc1 + [H], 89.3
C-H: [CH2]N(C)C(C=O)c1ccccc1 + [H], 94.0
C-H: CN(C)C(C=O)c1c[c]ccc1 + [H], 112.6
C-H: CN(C)C(C=O)c1cc[c]cc1 + [H], 112.9
C-H: CN(C)C(C=O)c1[c]cccc1 + [H], 113.3

CCc1cc(C#N)oc1N

C-C: [CH3] + [CH2]c1cc(C#N)oc1N, 77.6
N-H: CCc1cc(C#N)oc1[NH] + [H], 78.0
C-H: C[CH]c1cc(C#N)oc1N + [H], 87.8
C-H: [CH2]Cc1cc(C#N)oc1N + [H], 101.0
C-C: [CH2]C + N#Cc1c[c]c(N)o1, 110.5
C-N: CCc1[c]oc(C#N)c1 + [NH2], 113.0
C-H: CCc1[c]c(C#N)oc1N + [H], 120.2
C-C: CCc1c[c]oc1N + [C]#N, 141.1

CC(=O)OCC(O)C(O)C1CO1

C-C: CC(=O)OC[CH]O + O[CH]C1CO1, 78.4
C-C: [CH2]OC(C)=O + O[CH]C(O)C1CO1, 87.2
C-O: CC([O])=O + [CH2]C(O)C(O)C1CO1, 90.2
C-H: CC(=O)OC[C](O)C(O)C1CO1 + [H], 92.8
C-C: CC(=O)OCC(O)[CH]O + [CH]1CO1, 93.1
C-H: CC(=O)OCC(O)[C](O)C1CO1 + [H], 93.8
C-C: [CH3] + O=[C]OCC(O)C(O)C1CO1, 95.8
C-O: CC(=O)OCC(O)[CH]C1CO1 + [OH], 96.6
C-O: CC(=O)OC[CH]C(O)C1CO1 + [OH], 96.6
C-H: [CH2]C(=O)OCC(O)C(O)C1CO1 + [H], 98.7
C-O: C[C]=O + [O]CC(O)C(O)C1CO1, 100.4
C-H: CC(=O)O[CH]C(O)C(O)C1CO1 + [H], 100.5
C-H: CC(=O)OCC(O)C(O)C1[CH]O1 + [H], 104.9
C-H: CC(=O)OCC(O)C(O)[C]1CO1 + [H], 105.0
O-H: CC(=O)OCC(O)C([O])C1CO1 + [H], 109.8
O-H: CC(=O)OCC([O])C(O)C1CO1 + [H], 109.8

C=CN(P(C)CCO)C(C)(C(=O)O)n1cnc(Cl)n1

C-N: C=C[N]P(C)CCO + C[C](C(=O)O)n1cnc(Cl)n1, 53.3
N-P: C=C[N]C(C)(C(=O)O)n1cnc(Cl)n1 + C[P]CCO, 60.8
C-P: C=CN([P]CCO)C(C)(C(=O)O)n1cnc(Cl)n1 + [CH3], 71.0
C-C: C=CN([C](C(=O)O)n1cnc(Cl)n1)P(C)CCO + [CH3], 72.5
C-P: C=CN([P]C)C(C)(C(=O)O)n1cnc(Cl)n1 + [CH2]CO, 75.3
C-C: C=CN([C](C)n1cnc(Cl)n1)P(C)CCO + O=[C]O, 76.4
C-N: C=CN([C](C)C(=O)O)P(C)CCO + ClC1=N[N]C=N1, 78.8
C-N: [CH]=C + CP(CCO)[N]C(C)(C(=O)O)n1cnc(Cl)n1, 81.2
C-C: [CH2]P(C)N(C=C)C(C)(C(=O)O)n1cnc(Cl)n1 + [CH2]O, 82.4
C-H: C=CN(P(C)C[CH]O)C(C)(C(=O)O)n1cnc(Cl)n1 + [H], 93.0
C-H: C=CN(P(C)[CH]CO)C(C)(C(=O)O)n1cnc(Cl)n1 + [H], 94.1
C-O: [CH2]CP(C)N(C=C)C(C)(C(=O)O)n1cnc(Cl)n1 + [OH], 95.0
C-H: [CH2]P(CCO)N(C=C)C(C)(C(=O)O)n1cnc(Cl)n1 + [H], 96.2
C-Cl: C=CN(P(C)CCO)C(C)(C(=O)O)n1cn[c]n1 + [Cl], 100.5
C-H: [CH2]C(C(=O)O)(N(C=C)P(C)CCO)n1cnc(Cl)n1 + [H], 103.2
O-H: C=CN(P(C)CC[O])C(C)(C(=O)O)n1cnc(Cl)n1 + [H], 105.0
C-H: C=[C]N(P(C)CCO)C(C)(C(=O)O)n1cnc(Cl)n1 + [H], 105.4
C-O: C=CN(P(C)CCO)C(C)([C]=O)n1cnc(Cl)n1 + [OH], 105.5
C-H: [CH]=CN(P(C)CCO)C(C)(C(=O)O)n1cnc(Cl)n1 + [H], 110.9
C-H: C=CN(P(C)CCO)C(C)(C(=O)O)n1[c]nc(Cl)n1 + [H], 118.9

CCc1cc(N(C(C)NC)S(=O)(=O)c2nnsn2)c(CCO)[nH]1

N-S: CCc1cc([N]C(C)NC)c(CCO)[nH]1 + O=[S](=O)c1nnsn1, 60.9
C-N: CCc1cc([N]S(=O)(=O)c2nnsn2)c(CCO)[nH]1 + C[CH]NC, 62.0
C-C: [CH2]c1[nH]c(CC)cc1N(C(C)NC)S(=O)(=O)c1nnsn1 + [CH2]O, 74.1
C-C: [CH3] + [CH2]c1cc(N(C(C)NC)S(=O)(=O)c2nnsn2)c(CCO)[nH]1, 75.0
C-S: CCc1cc(N(C(C)NC)[S](=O)=O)c(CCO)[nH]1 + [c]1nnsn1, 79.5
C-N: C[CH]N(c1cc(CC)[nH]c1CCO)S(=O)(=O)c1nnsn1 + C[NH], 81.3
C-C: CCc1cc(N([CH]NC)S(=O)(=O)c2nnsn2)c(CCO)[nH]1 + [CH3], 81.3
C-N: CCc1cc(N(C(C)[NH])S(=O)(=O)c2nnsn2)c(CCO)[nH]1 + [CH3], 82.5
C-H: C[CH]c1cc(N(C(C)NC)S(=O)(=O)c2nnsn2)c(CCO)[nH]1 + [H], 88.1
C-H: CCc1cc(N(C(C)NC)S(=O)(=O)c2nnsn2)c([CH]CO)[nH]1 + [H], 88.6
N-H: CCC1=CC(N(C(C)NC)S(=O)(=O)c2nnsn2)=C(CCO)[N]1 + [H], 89.0
C-H: CCc1cc(N([C](C)NC)S(=O)(=O)c2nnsn2)c(CCO)[nH]1 + [H], 90.5
C-H: [CH2]NC(C)N(c1cc(CC)[nH]c1CCO)S(=O)(=O)c1nnsn1 + [H], 91.9
C-O: [CH2]Cc1[nH]c(CC)cc1N(C(C)NC)S(=O)(=O)c1nnsn1 + [OH], 96.2
N-H: CCc1cc(N(C(C)[N]C)S(=O)(=O)c2nnsn2)c(CCO)[nH]1 + [H], 96.3
C-H: CCc1cc(N(C(C)NC)S(=O)(=O)c2nnsn2)c(C[CH]O)[nH]1 + [H], 96.3
C-H: [CH2]Cc1cc(N(C(C)NC)S(=O)(=O)c2nnsn2)c(CCO)[nH]1 + [H], 101.3
C-H: [CH2]C(NC)N(c1cc(CC)[nH]c1CCO)S(=O)(=O)c1nnsn1 + [H], 102.2
O-H: CCc1cc(N(C(C)NC)S(=O)(=O)c2nnsn2)c(CC[O])[nH]1 + [H], 104.1
C-N: CCc1c[c]c(CCO)[nH]1 + CNC(C)[N]S(=O)(=O)c1nnsn1, 108.8
C-C: [CH2]C + CNC(C)N(c1c[c][nH]c1CCO)S(=O)(=O)c1nnsn1, 110.0
C-C: CCc1cc(N(C(C)NC)S(=O)(=O)c2nnsn2)[c][nH]1 + [CH2]CO, 113.1
C-H: CCc1[c]c(N(C(C)NC)S(=O)(=O)c2nnsn2)c(CCO)[nH]1 + [H], 120.0

CC(C(=O)O)c1ccc(C#N)cc1

C-C: [CH3] + N#Cc1ccc([CH]C(=O)O)cc1, 73.8
C-C: C[CH]c1ccc(C#N)cc1 + O=[C]O, 77.7
C-H: C[C](C(=O)O)c1ccc(C#N)cc1 + [H], 84.8
C-C: C[CH]C(=O)O + N#Cc1cc[c]cc1, 94.9
C-H: [CH2]C(C(=O)O)c1ccc(C#N)cc1 + [H], 102.6
C-O: CC([C]=O)c1ccc(C#N)cc1 + [OH], 109.7
O-H: CC(C([O])=O)c1ccc(C#N)cc1 + [H], 110.3
C-H: CC(C(=O)O)c1[c]cc(C#N)cc1 + [H], 113.5
C-H: CC(C(=O)O)c1c[c]c(C#N)cc1 + [H], 114.5
C-C: CC(C(=O)O)c1cc[c]cc1 + [C]#N, 133.9

C=CCCC(CSC)S(C)(=O)=O

C-S: C=CCC[CH]CSC + C[S](=O)=O, 68.9
C-S: C=CCCC(CSC)[S](=O)=O + [CH3], 69.4
C-S: [CH2]C(CCC=C)S(C)(=O)=O + C[S], 72.5
C-S: C=CCCC(C[S])S(C)(=O)=O + [CH3], 74.4
C-C: [CH2]C=C + [CH2]C(CSC)S(C)(=O)=O, 74.4
C-C: C=CCC[CH]S(C)(=O)=O + [CH2]SC, 81.4
C-H: C=C[CH]CC(CSC)S(C)(=O)=O + [H], 86.4
C-C: [CH2]CC=C + CSC[CH]S(C)(=O)=O, 88.5
C-H: C=CCCC([CH]SC)S(C)(=O)=O + [H], 92.0
C-H: [CH2]SCC(CCC=C)S(C)(=O)=O + [H], 93.8
C-H: C=CCC[C](CSC)S(C)(=O)=O + [H], 95.0
C-H: C=CC[CH]C(CSC)S(C)(=O)=O + [H], 96.9
C-C: [CH]=C + [CH2]CC(CSC)S(C)(=O)=O, 100.5
C-H: [CH2]S(=O)(=O)C(CCC=C)CSC + [H], 103.6
C-H: C=[C]CCC(CSC)S(C)(=O)=O + [H], 108.4
C-H: [CH]=CCCC(CSC)S(C)(=O)=O + [H], 110.9